# Computed conformers (isolated molecules, atoms numbered as in the SMILES, hydrogens last, ±0.4 kJ/mol)

## CN[C@H]1CNCC[C@@H](NN)C[C@@H]1C(=O)Nc1ccccc1C(=O)O

conformer: shape, energy above the lowest (kJ/mol)
1: C1-N2-C3-C4 89°; C7-C8-N9-N10 71°; C8-N9-N10-H39 -149°; C11-C12-C13-O14 -72°; C12-C13-N15-C16 -178°; hydrogen bond N15-H···O23 1.86 Å, 0.0
2: C1-N2-C3-C4 71°; C7-C8-N9-N10 -50°; C8-N9-N10-H39 93°; C11-C12-C13-O14 93°; C12-C13-N15-C16 178°; hydrogen bond N15-H···O23 1.84 Å, 3.0
3: C1-N2-C3-C4 53°; C7-C8-N9-N10 -72°; C8-N9-N10-H39 -32°; C11-C12-C13-O14 20°; C12-C13-N15-C16 -177°; hydrogen bond N15-H···N2 2.01 Å; hydrogen bond N15-H···O23 2.06 Å, 7.6
4: C1-N2-C3-C4 66°; C7-C8-N9-N10 -64°; C8-N9-N10-H39 32°; C11-C12-C13-O14 92°; C12-C13-N15-C16 -178°; hydrogen bond N15-H···O23 1.83 Å, 11.9
5: C1-N2-C3-C4 -52°; C7-C8-N9-N10 60°; C8-N9-N10-H39 -88°; C11-C12-C13-O14 -68°; C12-C13-N15-C16 179°; hydrogen bond N15-H···O23 1.83 Å, 14.6

## c1cc([C@H]2CCN2)ccn1

1: C2-C3-C4-C5 93°, 0.0
2: C2-C3-C4-C5 -80°, 8.4
3: C2-C3-C4-C5 36°, 13.6

## CN(C)c1cc(CNc2cccs2)c2ccncc2c1Cl

1: C1-N2-C4-C5 -21°; C5-C6-C7-N8 97°; C6-C7-N8-C9 -59°; C7-N8-C9-C10 116°, 0.0
2: C1-N2-C4-C5 -111°; C5-C6-C7-N8 -1°; C6-C7-N8-C9 -67°; C7-N8-C9-C10 -15°, 0.6
3: C1-N2-C4-C5 111°; C5-C6-C7-N8 -111°; C6-C7-N8-C9 176°; C7-N8-C9-C10 14°, 1.6
4: C1-N2-C4-C5 -21°; C5-C6-C7-N8 112°; C6-C7-N8-C9 -176°; C7-N8-C9-C10 -13°, 1.6